Calculated deprotonation enthalpies (gas phase, 298.15 K, from a machine-learned potential, ±0.6 kcal/mol)

**COc1cccc(CCNC(C)=O)c1**

| ion formed | atom | deprotonation enthalpy (kcal/mol) |
| --- | --- | --- |
| COc1cccc(CC[N-]C(C)=O)c1 | N | 355.0 |
| [CH2-]C(=O)NCCc1cccc(OC)c1 | C | 369.9 |

**COc1cccc(CCOC(C)=O)c1**

| ion formed | atom | deprotonation enthalpy (kcal/mol) |
| --- | --- | --- |
| [CH2-]C(=O)OCCc1cccc(OC)c1 | C | 365.8 |

**COc1cccc(CCS)c1**

| ion formed | atom | deprotonation enthalpy (kcal/mol) |
| --- | --- | --- |
| COc1cccc(CC[S-])c1 | S | 349.0 |